**Calculated conformers (isolated molecules, atoms numbered as in the SMILES, hydrogens last, ±0.4 kJ/mol)**

NC(=O)NN[C@@H]1CC[C@H](OC(=O)c2cccnn2)CC[C@@H]1S

| conformer | shape | energy above the lowest (kJ/mol) |
| --- | --- | --- |
| 1 | H23-N1-C2-O3 -163°; N1-C2-N4-N5 -19°; C2-N4-N5-C6 130°; N4-N5-C6-C7 179°; C8-C9-O10-C11 155° | 0.00 |
| 2 | H23-N1-C2-O3 151°; N1-C2-N4-N5 -169°; C2-N4-N5-C6 -89°; N4-N5-C6-C7 -71°; C8-C9-O10-C11 156° | 0.48 |
| 3 | H23-N1-C2-O3 -15°; N1-C2-N4-N5 171°; C2-N4-N5-C6 86°; N4-N5-C6-C7 -149°; C8-C9-O10-C11 153° | 4.07 |
| 4 | H23-N1-C2-O3 -14°; N1-C2-N4-N5 -20°; C2-N4-N5-C6 133°; N4-N5-C6-C7 -174°; C8-C9-O10-C11 82° | 10.59 |
| 5 | H23-N1-C2-O3 -19°; N1-C2-N4-N5 12°; C2-N4-N5-C6 107°; N4-N5-C6-C7 70°; C8-C9-O10-C11 81° | 12.28 |

Cc1ncc(NS(=O)(=O)C2CCCCCC2)cc1Oc1nnn[nH]1

| conformer | shape | energy above the lowest (kJ/mol) |
| --- | --- | --- |
| 1 | C4-C5-N6-S7 -146°; C5-N6-S7-O8 -65°; N6-S7-C10-C11 -175°; C17-C18-O19-C20 -60°; C18-O19-C20-N21 -5° | 0.00 |
| 2 | C4-C5-N6-S7 133°; C5-N6-S7-O8 -173°; N6-S7-C10-C11 -58°; C17-C18-O19-C20 90°; C18-O19-C20-N21 4° | 3.05 |
| 3 | C4-C5-N6-S7 -177°; C5-N6-S7-O8 154°; N6-S7-C10-C11 62°; C17-C18-O19-C20 58°; C18-O19-C20-N21 6° | 9.77 |
| 4 | C4-C5-N6-S7 127°; C5-N6-S7-O8 175°; N6-S7-C10-C11 -54°; C17-C18-O19-C20 -106°; C18-O19-C20-N21 1° | 11.02 |
| 5 | C4-C5-N6-S7 148°; C5-N6-S7-O8 65°; N6-S7-C10-C11 178°; C17-C18-O19-C20 59°; C18-O19-C20-N21 4° | 13.57 |

OCCC/N=C/C(F)(F)F

| conformer | shape | energy above the lowest (kJ/mol) |
| --- | --- | --- |
| 1 | H11-O1-C2-C3 -179°; O1-C2-C3-C4 -56°; C2-C3-C4-N5 -61°; C3-C4-N5-C6 117°; N5-C6-C7-F8 120° | 0.00 |
| 2 | H11-O1-C2-C3 69°; O1-C2-C3-C4 55°; C2-C3-C4-N5 63°; C3-C4-N5-C6 -115°; N5-C6-C7-F8 1° | 2.73 |
| 3 | H11-O1-C2-C3 69°; O1-C2-C3-C4 55°; C2-C3-C4-N5 64°; C3-C4-N5-C6 -112°; N5-C6-C7-F8 128° | 2.77 |
| 4 | H11-O1-C2-C3 180°; O1-C2-C3-C4 61°; C2-C3-C4-N5 173°; C3-C4-N5-C6 118°; N5-C6-C7-F8 119° | 4.93 |

CC=C=CCS(C)(=O)=O

| conformer | shape | energy above the lowest (kJ/mol) |
| --- | --- | --- |
| 1 | C3-C4-C5-S6 115°; C4-C5-S6-C7 -63° | 0.00 |
| 2 | C3-C4-C5-S6 -114°; C4-C5-S6-C7 65° | 0.02 |
| 3 | C3-C4-C5-S6 118°; C4-C5-S6-C7 -64° | 0.10 |
| 4 | C3-C4-C5-S6 102°; C4-C5-S6-C7 177° | 5.51 |
| 5 | C3-C4-C5-S6 -94°; C4-C5-S6-C7 -58° | 6.75 |